## Computed reaction thermochemistry (gas phase, 298.15 K, machine-learned potential, ±3 kJ/mol)

| reaction | type | heat of reaction (kJ/mol) |
| --- | --- | --- |
| CN(C)C1CCN(CCl)C1 + Cl ⇌ CN1CCC(N(C)C)C1 + ClCl | reverse of the chlorination of a saturated carbon | 143 |
| CN(C)C1CC(Cl)N(C)C1 + Cl ⇌ CN1CCC(N(C)C)C1 + ClCl | reverse of the chlorination of a saturated carbon | 154 |
| NC(=O)c1noc(C2CC2)c1Cl + Cl ⇌ NC(=O)c1cc(C2CC2)on1 + ClCl | reverse of the chlorination of the aromatic ring | 94 |
| NC(=O)c1cc(C2CC2Cl)on1 + Cl ⇌ NC(=O)c1cc(C2CC2)on1 + ClCl | reverse of the chlorination of a saturated carbon | 116 |
| Cc1cc(C2CC2)on1 + NC=O ⇌ NC(=O)c1cc(C2CC2)on1 + C | reverse of the exchange of groups with methane | -32 |
| NC(=O)c1cc(C2(Cl)CC2)on1 + Cl ⇌ NC(=O)c1cc(C2CC2)on1 + ClCl | reverse of the chlorination of a saturated carbon | 108 |
| O=Cc1nc(Cc2ccccc2)sc1Cl + Cl ⇌ O=Cc1csc(Cc2ccccc2)n1 + ClCl | reverse of the chlorination of the aromatic ring | 95 |
| ON=Cc1csc(Cc2ccccc2)n1 + O ⇌ O=Cc1csc(Cc2ccccc2)n1 + NO | reverse of the oxime formation | 56 |
| O=C(O)c1csc(Cc2ccccc2)n1 + O ⇌ O=Cc1csc(Cc2ccccc2)n1 + OO | reverse of the oxidation of the C(=O)-H group with hydrogen peroxide | 365 |
| OC(O)c1csc(Cc2ccccc2)n1 ⇌ O=Cc1csc(Cc2ccccc2)n1 + O | reverse of the hydration of the carbonyl group | 17 |